**Acidities of C#CC=CCS(C)(=O)=O, calculated (isolated molecules, 298.15 K, ±0.02 eV)**

{"ion_formed": "C#CC=C[CH-]S(C)(=O)=O", "atom": "C", "deprotonation_enthalpy_ev": 14.947}
{"ion_formed": "[C-]#CC=CCS(C)(=O)=O", "atom": "C", "deprotonation_enthalpy_ev": 15.537}
{"ion_formed": "C#CC=CCS([CH2-])(=O)=O", "atom": "C", "deprotonation_enthalpy_ev": 15.748}